Relaxed molecules, calculated positions (Å). Atoms in the order of the SMILES, hydrogens last

atom	x (Å)	y (Å)	z (Å)
N1	1.51	-2.26	-0.29
C2	0.09	-2.08	-0.55
C3	-0.32	-0.62	-0.62
O4	-1.44	-0.30	-1.02
N5	0.60	0.26	-0.20
C6	0.37	1.69	-0.20
C7	-0.43	2.17	1.01
N8	-1.70	1.69	1.06
O9	0.04	2.93	1.83
H10	1.69	-3.12	0.20
H11	2.03	-2.29	-1.15
H12	-0.28	-2.55	-1.46
H13	-0.48	-2.51	0.28
H14	1.45	-0.13	0.17
H15	1.32	2.20	-0.17
H16	-0.17	1.95	-1.11
H17	-2.27	1.93	1.85
H18	-2.02	1.04	0.36

Bonds of each atom but hydrogen, with their lengths:
N1: C2 1.45, H10 1.01, H11 1.01
C2: N1 1.45, C3 1.52, H12 1.09, H13 1.09
C3: C2 1.52, O4 1.23, N5 1.34
O4: C3 1.23
N5: C3 1.34, C6 1.45, H14 1.01
C6: N5 1.45, C7 1.53, H15 1.08, H16 1.09
C7: C6 1.53, N8 1.36, O9 1.21
N8: C7 1.36, H17 1.00, H18 1.01
O9: C7 1.21

Double bonds: C3=O4, C7=O9

SMILES: NCC(=O)NCC(N)=O

atom	x (Å)	y (Å)	z (Å)
C1	0.75	-1.40	-3.06
O2	1.12	-0.20	-2.42
C3	1.64	-0.41	-1.11
C4	2.23	0.93	-0.64
C5	1.26	1.48	0.41
C6	-0.02	0.66	0.24
C7	-0.93	0.68	1.46
C8	-2.24	-0.04	1.27
C9	-3.10	-0.18	2.51
O10	-2.59	-0.48	0.20
C11	0.54	-0.72	-0.11
H12	0.46	-1.13	-4.08
H13	-0.09	-1.89	-2.57
H14	1.59	-2.10	-3.11
H15	2.39	-1.21	-1.16
H16	3.24	0.80	-0.24
H17	2.30	1.58	-1.51
H18	1.09	2.55	0.31
H19	1.66	1.31	1.42
H20	-0.57	1.02	-0.62
H21	-1.17	1.72	1.74
H22	-0.42	0.26	2.33
H23	-2.58	-0.78	3.25
H24	-4.05	-0.64	2.25
H25	-3.28	0.80	2.96
H26	-0.22	-1.41	-0.49
H27	0.98	-1.17	0.79

Bonds of each atom but hydrogen, with their lengths:
C1: O2 1.41, H12 1.09, H13 1.09, H14 1.09
O2: C1 1.41, C3 1.42
C3: O2 1.42, C4 1.54, C11 1.52, H15 1.10
C4: C3 1.54, C5 1.53, H16 1.09, H17 1.09
C5: C4 1.53, C6 1.53, H18 1.09, H19 1.10
C6: C5 1.53, C7 1.52, C11 1.53, H20 1.08
C7: C6 1.52, C8 1.51, H21 1.10, H22 1.09
C8: C7 1.51, C9 1.52, O10 1.21
C9: C8 1.52, H23 1.09, H24 1.09, H25 1.09
O10: C8 1.21
C11: C3 1.52, C6 1.53, H26 1.09, H27 1.10

Double bond: C8=O10

SMILES: CO[C@H]1CC[C@H](CC(C)=O)C1

atom	x (Å)	y (Å)	z (Å)
C1	-0.20	0.47	-2.27
C2	0.82	0.38	-1.41
C3	2.23	0.07	-1.83
C4	0.61	0.51	0.04
O5	1.49	0.29	0.85
C6	-0.73	1.00	0.62
O7	-1.36	1.89	0.11
C8	-1.12	0.36	1.93
C9	-1.31	-1.12	1.75
O10	-1.22	-1.70	0.69
O11	-1.62	-1.74	2.90
H12	-1.20	0.68	-1.94
H13	-0.04	0.32	-3.33
H14	2.58	-0.84	-1.34
H15	2.29	-0.06	-2.90
H16	2.90	0.87	-1.53
H17	-2.05	0.81	2.29
H18	-0.34	0.52	2.67
H19	-1.73	-2.68	2.69

Bonds of each atom but hydrogen, with their lengths:
C1: C2 1.34, H12 1.07, H13 1.08
C2: C1 1.34, C3 1.50, C4 1.47
C3: C2 1.50, H14 1.09, H15 1.08, H16 1.09
C4: C2 1.47, O5 1.22, C6 1.54
O5: C4 1.22
C6: C4 1.54, O7 1.20, C8 1.51
O7: C6 1.20
C8: C6 1.51, C9 1.50, H17 1.09, H18 1.09
C9: C8 1.50, O10 1.21, O11 1.34
O10: C9 1.21
O11: C9 1.34, H19 0.97

Double bonds: C1=C2, C4=O5, C6=O7, C9=O10

SMILES: C=C(C)C(=O)C(=O)CC(=O)O